A distorted molecule, calculated positions (Å) and forces (eV/Å, ±0.009). Atoms in the order of the SMILES, hydrogens last

**Br[C@H]1CC[C@@H](Cc2ccccc2)CC1**

Energy above the relaxed shape: 0.298 eV

atom	x (Å)	y (Å)	z (Å)	Fx (eV/Å)	Fy (eV/Å)	Fz (eV/Å)
Br1	1.347	2.795	3.171	0.004	-0.004	-0.008
C2	2.286	2.001	1.631	-0.034	0.009	0.001
C3	2.609	0.545	1.920	-0.014	0.017	0.024
C4	1.366	-0.336	1.923	0.003	-0.025	-0.016
C5	0.580	-0.199	0.621	0.024	0.002	-0.017
C6	-0.652	-1.107	0.633	-0.022	0.008	0.030
C7	-1.362	-1.169	-0.691	0.011	-0.002	0.013
C8	-0.800	-1.880	-1.753	-0.263	0.119	-0.086
C9	-1.432	-1.938	-2.989	-1.331	0.425	-1.036
C10	-2.683	-1.286	-3.262	3.244	0.356	6.325
C11	-3.211	-0.566	-2.136	-0.034	-0.590	-1.660
C12	-2.573	-0.512	-0.901	0.076	-0.150	-0.278
C13	0.209	1.262	0.385	-0.013	-0.004	-0.005
C14	1.442	2.157	0.377	0.002	-0.001	-0.011
H15	3.191	2.597	1.569	0.017	0.007	-0.001
H16	3.153	0.462	2.861	-0.004	0.000	-0.003
H17	3.282	0.213	1.123	0.018	-0.014	-0.007
H18	0.723	-0.056	2.761	-0.002	-0.002	0.005
H19	1.655	-1.378	2.075	0.002	0.020	0.000
H20	1.230	-0.522	-0.204	-0.014	0.000	0.012
H21	-1.342	-0.755	1.405	0.019	-0.006	-0.015
H22	-0.340	-2.114	0.920	0.002	-0.006	0.004
H23	0.137	-2.402	-1.605	-0.014	-0.010	-0.045
H24	-0.985	-2.500	-3.796	0.153	-0.081	0.035
H25	-3.140	-1.331	-4.143	-1.750	-0.168	-3.379
H26	-4.153	-0.056	-2.277	-0.064	0.095	0.134
H27	-3.022	0.042	-0.087	-0.031	0.010	-0.029
H28	-0.329	1.369	-0.559	0.014	-0.006	0.009
H29	-0.469	1.587	1.180	-0.006	0.000	-0.003
H30	2.082	1.876	-0.466	-0.001	0.007	0.000
H31	1.166	3.202	0.239	0.005	-0.003	0.003